# Calculated reaction energies (gas phase, 298.15 K, ±0.017 to 0.05 eV)

reaction	reaction enthalpy (eV)	Gibbs energy of reaction (eV)	log10 K
COC(=O)c1nc(Cl)co1 + O → CO + O=C(O)c1nc(Cl)co1	0.214	0.175	-3.0
COC(=O)c1nc(Cl)co1 + ClCl → O=C(OCCl)c1nc(Cl)co1 + Cl	-1.178	-1.142	19.3
COC(=O)c1nc(Cl)co1 + ClCl → COC(=O)c1nc(Cl)c(Cl)o1 + Cl	-1.067	-1.045	17.7
COC(=O)c1nc(Cl)co1 + O[N+](=O)[O-] → COC(=O)c1nc(Cl)c([N+](=O)[O-])o1 + O	-0.800	-0.742	12.5
COC(=O)c1nc(Cl)co1 + C → COC=O + Cc1nc(Cl)co1	-0.011	-0.113	1.9
OCc1ccccc1O + C → CO + Cc1ccccc1O	0.327	0.206	-3.5
OCc1ccccc1O + ClCl → Oc1ccccc1C(O)Cl + Cl	-1.366	-1.347	22.8
OCc1ccccc1O + O[N+](=O)[O-] → O=[N+]([O-])c1ccc(O)c(CO)c1 + O	-1.333	-1.279	21.6
OCc1ccccc1O + O[N+](=O)[O-] → O=[N+]([O-])c1cccc(CO)c1O + O	-1.363	-1.295	21.9
OCc1ccccc1O + ClCl → OCc1ccc(Cl)cc1O + Cl	-1.272	-1.252	21.2
OCc1ccccc1O + ClCl → OCc1cccc(Cl)c1O + Cl	-1.228	-1.218	20.6
OCc1ccccc1O → O=Cc1ccccc1O + [H][H]	0.466	0.104	-1.8
O=C(NCCl)OCCO + C → CCOC(=O)NCCl + CO	0.240	0.120	-2.0
O=C(NCCl)OCCO + ClCl → O=C(NCCl)OCC(O)Cl + Cl	-1.451	-1.410	23.8
O=C(NCCl)OCCO + O → NCCl + O=C(O)OCCO	0.197	0.110	-1.9
O=C(NCCl)OCCO + O → O=C(NCO)OCCO + Cl	0.066	0.064	-1.1
O=C(NCCl)OCCO + ClCl → O=C(NC(Cl)Cl)OCCO + Cl	-1.097	-1.084	18.3
O=C(NCCl)OCCO + C → CCO + COC(=O)NCCl	0.239	0.101	-1.7
O=C(NCCl)OCCO → O=CCOC(=O)NCCl + [H][H]	0.876	0.476	-8.1
O=C(NCCl)OCCO → C=COC(=O)NCCl + O	0.385	-0.136	2.3
CC(=O)NCP(C)CNc1cc(F)ccc1NO + O → CC(=O)O + CP(CN)CNc1cc(F)ccc1NO	0.313	0.222	-3.8
CC(=O)NCP(C)CNc1cc(F)ccc1NO + O[N+](=O)[O-] → CC(=O)NCP(C)CNc1c(NO)ccc(F)c1[N+](=O)[O-] + O	-1.187	-1.049	17.7
CC(=O)NCP(C)CNc1cc(F)ccc1NO + ClCl → CC(=O)NCP(CCl)CNc1cc(F)ccc1NO + Cl	-1.072	-1.027	17.4
CC(=O)NCP(C)CNc1cc(F)ccc1NO + O[N+](=O)[O-] → CC(=O)NCP(C)CNc1cc(F)c([N+](=O)[O-])cc1NO + O	-1.090	-1.021	17.3
CC(=O)NCP(C)CNc1cc(F)ccc1NO + ClCl → CC(=O)NCP(C)CNc1cc(F)cc(Cl)c1NO + Cl	-1.442	-1.343	22.7
CC(=O)NCP(C)CNc1cc(F)ccc1NO + ClCl → CC(=O)NCP(C)CNc1c(NO)ccc(F)c1Cl + Cl	-1.067	-1.044	17.6
CC(=O)NCP(C)CNc1cc(F)ccc1NO + ClCl → CC(=O)NC(Cl)P(C)CNc1cc(F)ccc1NO + Cl	-1.264	-1.229	20.8
CC(=O)NCP(C)CNc1cc(F)ccc1NO + C → CC + CP(CNC=O)CNc1cc(F)ccc1NO	0.421	0.416	-7.0
CC(=O)CC(O)(C#N)C(N)=O + [H][H] → CC(O)CC(O)(C#N)C(N)=O	-0.668	-0.277	4.7
CC(=O)CC(O)(C#N)C(N)=O + ClCl → CC(=O)C(Cl)C(O)(C#N)C(N)=O + Cl	-1.068	-1.046	17.7
CC(=O)CC(O)(C#N)C(N)=O + O → CC(=O)CC(O)(C#N)C(=O)O + N	0.230	0.257	-4.3
CC(=O)CC(O)(C#N)C(N)=O + O → CC(=O)CC(O)(C(N)=O)C(N)=O	-1.085	-0.565	9.5
CC(=O)CC(O)(C#N)C(N)=O + CO → COC(C)(O)CC(O)(C#N)C(N)=O	-0.374	0.215	-3.6
CC(=O)CC(O)(C#N)C(N)=O + NO → CC(CC(O)(C#N)C(N)=O)=NO + O	-0.453	-0.407	6.9
CC(=O)CC(O)(C#N)C(N)=O → CC(=O)C=C(C#N)C(N)=O + O	0.485	-0.035	0.6
CC(=O)CC(O)(C#N)C(N)=O + C → CC(C)=O + CC(O)(C#N)C(N)=O	0.155	0.029	-0.5
C=CCC(=O)OC(C)CS(C)=O + C → C=CCC(=O)OCC + CCS(C)=O	0.220	0.076	-1.3
C=CCC(=O)OC(C)CS(C)=O + O → CC(O)CC(=O)OC(C)CS(C)=O	-0.632	-0.129	2.2
C=CCC(=O)OC(C)CS(C)=O + [H][H] → CCCC(=O)OC(C)CS(C)=O	-1.355	-0.981	16.6
C=CCC(=O)OC(C)CS(C)=O + Cl → CC(CS(C)=O)OC(=O)CCCCl	-0.650	-0.180	3.0
C=CCC(=O)OC(C)CS(C)=O + BrBr → CC(CS(C)=O)OC(=O)CC(Br)CBr	-1.257	-0.706	11.9
C=CCC(=O)OC(C)CS(C)=O + C=CC=C → CC(CS(C)=O)OC(=O)CC1CC=CCC1	-1.770	-1.094	18.5
C=CCC(=O)OC(C)CS(C)=O + O → C=CCC(=O)O + CC(O)CS(C)=O	0.028	-0.049	0.8
C=CCC(=O)OC(C)CS(C)=O + Cl → CC(Cl)CC(=O)OC(C)CS(C)=O	-0.786	-0.306	5.2
c1[nH]nc2c1CCCC2 + ClCl → ClC1CCc2n[nH]cc2C1 + Cl	-1.376	-1.354	22.9
c1[nH]nc2c1CCCC2 + O[N+](=O)[O-] → O=[N+]([O-])c1[nH]nc2c1CCCC2 + O	-1.259	-1.199	20.3
c1[nH]nc2c1CCCC2 + ClCl → ClC1CCCc2n[nH]cc21 + Cl	-1.359	-1.335	22.6
c1[nH]nc2c1CCCC2 + ClCl → Clc1[nH]nc2c1CCCC2 + Cl	-1.195	-1.181	20.0
CCC1CC2(Cc3ccc4[nH]cnc4c3CN)CCCCC12 + C → CC + CC1CC2(Cc3ccc4[nH]cnc4c3CN)CCCCC12	0.275	0.222	-3.8
CCC1CC2(Cc3ccc4[nH]cnc4c3CN)CCCCC12 + ClCl → CC(Cl)C1CC2(Cc3ccc4[nH]cnc4c3CN)CCCCC12 + Cl	-1.399	-1.366	23.1
CCC1CC2(Cc3ccc4[nH]cnc4c3CN)CCCCC12 + O[N+](=O)[O-] → CCC1CC2(Cc3cc([N+](=O)[O-])c4[nH]cnc4c3CN)CCCCC12 + O	-1.446	-1.355	22.9
CCC1CC2(Cc3ccc4[nH]cnc4c3CN)CCCCC12 + ClCl → CCC1CC2(Cc3cc(Cl)c4[nH]cnc4c3CN)CCCCC12 + Cl	-1.270	-1.249	21.1
CCC1CC2(Cc3ccc4[nH]cnc4c3CN)CCCCC12 + O[N+](=O)[O-] → CCC1CC2(Cc3c([N+](=O)[O-])cc4[nH]cnc4c3CN)CCCCC12 + O	-1.208	-1.127	19.1
CCC1CC2(Cc3ccc4[nH]cnc4c3CN)CCCCC12 + [H][H] → CCCC1CCCCC1(C)Cc1ccc2[nH]cnc2c1CN	-1.092	-0.712	12.0
CCC1CC2(Cc3ccc4[nH]cnc4c3CN)CCCCC12 + ClCl → CCC1CC2(Cc3ccc4[nH]c(Cl)nc4c3CN)CCCCC12 + Cl	-1.218	-1.196	20.2
CCC1CC2(Cc3ccc4[nH]cnc4c3CN)CCCCC12 + [H][H] → CCCCC1(Cc2ccc3[nH]cnc3c2CN)CCCCC1	-1.127	-0.758	12.8
COC(=O)c1cc(C(C)=O)c(Cl)o1 + ClCl → CC(=O)c1cc(C(=O)OCCl)oc1Cl + Cl	-1.190	-1.142	19.3
COC(=O)c1cc(C(C)=O)c(Cl)o1 + ClCl → COC(=O)c1oc(Cl)c(C(C)=O)c1Cl + Cl	-0.937	-0.904	15.3
COC(=O)c1cc(C(C)=O)c(Cl)o1 + [H][H] → COC(=O)c1cc(C(C)O)c(Cl)o1	-0.565	-0.190	3.2
COC(=O)c1cc(C(C)=O)c(Cl)o1 + O → COC(=O)c1cc(C(C)(O)O)c(Cl)o1	-0.119	0.395	-6.7
COC(=O)c1cc(C(C)=O)c(Cl)o1 + NO → COC(=O)c1cc(C(C)=NO)c(Cl)o1 + O	-0.455	-0.383	6.5
COC(=O)c1cc(C(C)=O)c(Cl)o1 + C#N → COC(=O)c1cc(C(C)(O)C#N)c(Cl)o1	-0.263	0.238	-4.0
COC(=O)c1cc(C(C)=O)c(Cl)o1 + CN → CN=C(C)c1cc(C(=O)OC)oc1Cl + O	-0.028	0.025	-0.4
COC(=O)c1cc(C(C)=O)c(Cl)o1 + C → CC + COC(=O)c1cc(C=O)c(Cl)o1	0.412	0.371	-6.3
COC(=O)C1COC(C2CC2)C1 + ClCl → COC(=O)C1(Cl)COC(C2CC2)C1 + Cl	-1.190	-1.161	19.6
COC(=O)C1COC(C2CC2)C1 + ClCl → COC(=O)C1COC(C2(Cl)CC2)C1 + Cl	-1.320	-1.279	21.6
COC(=O)C1COC(C2CC2)C1 + C → CC1COC(C2CC2)C1 + COC=O	0.374	0.278	-4.7
COC(=O)C1COC(C2CC2)C1 + O → CO + O=C(O)C1COC(C2CC2)C1	0.213	0.165	-2.8
COC(=O)C1COC(C2CC2)C1 + [H][H] → COC(=O)C1COC(C(C)C)C1	-1.651	-1.296	21.9
COC(=O)C1COC(C2CC2)C1 + [H][H] → CCCC1CC(C(=O)OC)CO1	-1.567	-1.228	20.8
COc1cccc(OCO)c1 + ClCl → COc1cc(OCO)ccc1Cl + Cl	-1.188	-1.165	19.7
COc1cccc(OCO)c1 + O[N+](=O)[O-] → COc1cc(OCO)ccc1[N+](=O)[O-] + O	-1.109	-1.051	17.8
COc1cccc(OCO)c1 → COc1cccc(OC=O)c1 + [H][H]	0.326	-0.053	0.9
COc1cccc(OCO)c1 + ClCl → OCOc1cccc(OCCl)c1 + Cl	-1.308	-1.276	21.6
COc1cccc(OCO)c1 + ClCl → COc1cc(Cl)cc(OCO)c1 + Cl	-1.276	-1.254	21.2
COc1cccc(OCO)c1 + ClCl → COc1cccc(OC(O)Cl)c1 + Cl	-1.397	-1.367	23.1
COc1cccc(OCO)c1 + O[N+](=O)[O-] → COc1cccc(OCO)c1[N+](=O)[O-] + O	-1.009	-0.943	15.9
CBC=O + NO → CBC=NO + O	-1.011	-0.922	15.6
CBC=O + CN → CBC=NC + O	-0.463	-0.395	6.7
CBC=O + O → CBC(O)O	-0.372	0.133	-2.2
CBC=O + CO → CBC(O)OC	-0.578	-0.024	0.4
CBC=O + ClCl → O=CBCCl + Cl	-1.130	-1.071	18.1
CBC=O + OO → CBC(=O)O + O	-4.009	-3.945	66.7